## Conformers (calculated, gas phase, atoms numbered as in the SMILES, hydrogens last, from a machine-learned potential, ±0.1 kcal/mol)

### NS(=O)(=O)[C@@H]1[C@H]2CCCC[C@@H]2NCCC[C@@H]1NCc1ccccn1

| conformer | shape | ΔE (kcal/mol) |
| --- | --- | --- |
| 1 | H25-N1-S2-O3 117°; N1-S2-C5-C6 -167°; C15-C16-N17-C18 64°; C16-N17-C18-C19 -90°; N17-C18-C19-C20 132°; C5 on C6 equatorial; N12 on C11 equatorial; hydrogen bond N17-H···O4 2.11 Å | 0.00 |
| 2 | H25-N1-S2-O3 125°; N1-S2-C5-C6 -93°; C15-C16-N17-C18 178°; C16-N17-C18-C19 -56°; N17-C18-C19-C20 -61°; C5 on C6 equatorial; N12 on C11 equatorial; hydrogen bond N17-H···O4 2.10 Å | 0.51 |
| 3 | H25-N1-S2-O3 -40°; N1-S2-C5-C6 115°; C15-C16-N17-C18 166°; C16-N17-C18-C19 -177°; N17-C18-C19-C20 -101°; C5 on C6 equatorial; N12 on C11 equatorial; hydrogen bond N1-H···N17 2.16 Å | 1.74 |
| 4 | H25-N1-S2-O3 -118°; N1-S2-C5-C6 -67°; C15-C16-N17-C18 171°; C16-N17-C18-C19 -166°; N17-C18-C19-C20 20°; C5 on C6 equatorial; N12 on C11 equatorial; hydrogen bond N17-H···O3 2.20 Å | 3.07 |
| 5 | H25-N1-S2-O3 137°; N1-S2-C5-C6 -171°; C15-C16-N17-C18 73°; C16-N17-C18-C19 54°; N17-C18-C19-C20 66°; hydrogen bond N17-H···O4 2.15 Å | 3.16 |

### O=C(NCO)NOc1ccccc1

| conformer | shape | ΔE (kcal/mol) |
| --- | --- | --- |
| 1 | O1-C2-N3-C4 6°; C2-N3-C4-O5 64°; N3-C4-O5-H17 -68°; O1-C2-N6-O7 -159°; C2-N6-O7-C8 -116° | 0.00 |
| 2 | O1-C2-N3-C4 -8°; C2-N3-C4-O5 -64°; N3-C4-O5-H17 69°; O1-C2-N6-O7 -158°; C2-N6-O7-C8 -118° | 0.41 |
| 3 | O1-C2-N3-C4 8°; C2-N3-C4-O5 63°; N3-C4-O5-H17 -70°; O1-C2-N6-O7 17°; C2-N6-O7-C8 -100° | 4.24 |